Conformers (calculated, gas phase, atoms numbered as in the SMILES, hydrogens last, ±0.1 kcal/mol)

**C[S@](=O)[C@H]1C=CCC[C@@H]1F**

conformer	shape	energy above the lowest (kcal/mol)
1	C1-S2-C4-C5 164°	0.00
2	C1-S2-C4-C5 54°	0.19
3	C1-S2-C4-C5 -68°	1.08
4	C1-S2-C4-C5 71°	1.32
5	C1-S2-C4-C5 -55°	3.55

**C[S@](=O)[C@@H]1C=CCC[C@@H]1F**

conformer	shape	energy above the lowest (kcal/mol)
1	C1-S2-C4-C5 48°	0.00
2	C1-S2-C4-C5 -70°	0.83
3	C1-S2-C4-C5 -169°	1.84
4	C1-S2-C4-C5 65°	2.12
5	C1-S2-C4-C5 -42°	2.69

**C[S@](=O)[C@@H]1C=CCC[C@H]1OC(F)(F)F**

conformer	shape	energy above the lowest (kcal/mol)
1	C1-S2-C4-C5 -69°; C8-C9-O10-C11 -136°; C9-O10-C11-F12 62°	0.00
2	C1-S2-C4-C5 -67°; C8-C9-O10-C11 -108°; C9-O10-C11-F12 -63°	0.06
3	C1-S2-C4-C5 -160°; C8-C9-O10-C11 -137°; C9-O10-C11-F12 -178°	0.53
4	C1-S2-C4-C5 61°; C8-C9-O10-C11 -104°; C9-O10-C11-F12 179°	0.83

**C[S@](=O)[C@H]1C=CCC[C@@H]1c1ccc(N)cc1**

conformer	shape	energy above the lowest (kcal/mol)
1	C1-S2-C4-C5 150°; C8-C9-C10-C11 -61°; C12-C13-N14-H30 27°	0.00
2	C1-S2-C4-C5 152°; C8-C9-C10-C11 116°; C12-C13-N14-H30 156°	0.05
3	C1-S2-C4-C5 155°; C8-C9-C10-C11 87°; C12-C13-N14-H30 -27°	0.67
4	C1-S2-C4-C5 -67°; C8-C9-C10-C11 -85°; C12-C13-N14-H30 -26°	1.01
5	C1-S2-C4-C5 65°; C8-C9-C10-C11 -59°; C12-C13-N14-H30 28°	1.08

**C[S@](=O)[C@H]1C=CCC[C@H]1c1ccc([N+](=O)[O-])cc1**

conformer	shape	energy above the lowest (kcal/mol)
1	C1-S2-C4-C5 48°; C8-C9-C10-C11 31°; C12-C13-N14-O15 178°	0.00
2	C1-S2-C4-C5 174°; C8-C9-C10-C11 -93°; C12-C13-N14-O15 -2°	1.33
3	C1-S2-C4-C5 142°; C8-C9-C10-C11 31°; C12-C13-N14-O15 0°	1.41

**C[S@](=O)[C@H]1C=CCC[C@@H]1c1ccc([N+](=O)[O-])cc1**

conformer	shape	energy above the lowest (kcal/mol)
1	C1-S2-C4-C5 51°; C8-C9-C10-C11 -59°; C12-C13-N14-O15 -1°	0.00
2	C1-S2-C4-C5 -66°; C8-C9-C10-C11 92°; C12-C13-N14-O15 1°	0.08
3	C1-S2-C4-C5 151°; C8-C9-C10-C11 116°; C12-C13-N14-O15 179°	0.24
4	C1-S2-C4-C5 155°; C8-C9-C10-C11 88°; C12-C13-N14-O15 -179°	0.26
5	C1-S2-C4-C5 -54°; C8-C9-C10-C11 -64°; C12-C13-N14-O15 178°	0.93